# Proton affinities of O=C(O)C1C2C(Oc3ccccc3)C12 (computed, gas phase, 298.15 K, ±2 kJ/mol)

ion formed: atom; proton affinity (kJ/mol)
O=C(O)C1C2C([OH+]c3ccccc3)C12: O; 891
OC(=[OH+])C1C2C(Oc3ccccc3)C12: O; 889